**Computed geometry (isolated molecules, Å, at the energy minimum)**

26
C10H13NO2
C -0.43 -0.08 1.65
H 1.47 -1.53 0.52
N 0.25 0.19 0.39
H -2.15 -1.06 0.11
C 1.58 -0.44 0.42
H -0.22 0.58 -4.12
H 3.30 -0.44 1.70
O 1.67 -0.03 2.81
C 0.39 0.56 2.76
H 0.99 0.94 -2.01
C -0.64 0.21 -3.20
C -0.48 -0.04 -0.80
H -1.42 0.38 1.63
C 2.37 0.11 1.58
H 2.61 1.16 1.41
H 0.46 2.10 1.63
H 2.10 -0.24 -0.51
O 0.45 1.94 2.59
C -1.72 -0.69 -0.80
C 0.05 0.41 -2.01
C -2.41 -0.87 -2.00
H -0.54 -1.16 1.84
H -2.41 -0.57 -4.13
H -3.37 -1.37 -1.99
C -1.88 -0.43 -3.20
H -0.05 0.37 3.73

Structure: O[C@H]1CN(c2ccccc2)CCO1

26
C8H15NO2
H -0.67 1.89 -3.21
H 1.48 -2.06 1.01
H -0.91 -1.64 1.12
H 2.60 -0.68 1.02
C -0.71 -0.60 0.79
H -1.43 0.24 -3.25
C 1.63 -1.02 0.68
H 1.82 1.40 2.72
H -1.48 0.05 1.21
H 0.73 -1.13 3.13
O 0.26 -1.35 -1.29
H -0.24 0.36 3.06
H -2.99 0.90 -1.40
C -0.77 0.87 -1.24
C -2.10 1.50 -1.55
C -0.78 -0.55 -0.73
H 2.25 -1.66 -1.28
H 1.79 0.05 -1.17
H -1.70 -1.03 -1.06
H -2.22 2.55 -1.34
C -1.17 1.11 -2.66
C 1.55 -0.96 -0.83
N 0.60 -0.16 1.25
H -0.02 1.52 -0.82
O 1.82 0.53 3.14
C 0.67 -0.13 2.69

Structure: OCN1CCO[C@H](C2CC2)C1

29
C11H15NO2
O 1.58 -0.63 -4.16
H -2.16 -1.74 1.05
H -0.98 -1.22 5.13
C 0.48 -0.49 -0.70
C 1.65 -0.81 -2.77
C -1.59 -1.21 1.79
H 1.57 -1.86 -2.49
H 1.40 -0.26 -0.13
C -0.38 2.04 -1.49
H 2.65 -0.45 -2.47
H -1.60 -0.03 -0.56
C -0.06 0.55 2.39
C -0.13 0.16 3.72
C -0.92 -0.92 4.09
H 0.70 -0.88 -4.42
H 0.54 1.40 2.09
H -0.23 3.12 -1.48
C -0.79 -0.13 1.41
H 0.31 -1.57 -0.64
O -0.49 1.64 -0.14
C -1.65 -1.60 3.13
C -0.68 0.24 -0.04
H -2.28 -2.44 3.41
H -1.31 1.81 -2.02
H 1.72 1.65 -1.68
H 0.43 0.71 4.47
H 0.84 1.64 -3.22
C 0.78 1.35 -2.17
N 0.59 -0.09 -2.09

Structure: OCN1CCO[C@H](c2ccccc2)C1

29
C11H15NO2
H 0.95 0.86 1.74
H 1.75 -3.97 -0.54
H 2.59 -1.86 -1.48
H -1.37 1.30 2.14
C -2.75 3.02 -0.44
C 2.61 -2.00 -0.39
H 1.01 -0.11 -1.14
C -1.67 3.00 -1.31
O -0.70 -3.48 0.13
C -0.49 2.38 -0.94
C 0.91 1.05 0.67
C -0.36 1.76 0.30
H 3.60 -2.33 -0.09
H -1.18 -3.73 -0.66
C -1.45 1.78 1.17
C -2.64 2.40 0.81
C 1.57 -3.04 -0.00
H -0.98 -0.92 0.06
H 1.62 -3.23 1.08
O 2.36 -0.77 0.26
H -3.68 3.50 -0.72
H 1.78 1.67 0.42
H -1.75 3.48 -2.28
H -3.47 2.41 1.49
C 0.01 -1.29 0.34
N 0.26 -2.53 -0.37
C 1.07 -0.28 -0.06
H 0.04 -1.44 1.42
H 0.36 2.38 -1.62

Structure: ON1CCO[C@H](Cc2ccccc2)C1

16
C4H9NO2
H -0.00 0.96 -1.58
H 2.93 0.29 -0.16
H 0.04 1.70 0.72
H 0.83 -0.55 -2.01
H 0.90 0.71 1.93
C -0.97 -0.12 1.27
O -1.76 -0.21 0.10
C -1.01 -0.83 -0.93
C 0.29 0.68 1.02
H -1.66 -0.86 -1.81
H -0.75 -1.85 -0.64
H -0.72 -1.12 1.63
N 1.06 0.01 -0.02
H -1.59 0.37 2.02
C 0.25 -0.05 -1.23
O 2.17 0.87 -0.32

Structure: ON1CCOCC1

16
C4H8ClNOS
H -2.16 0.53 -1.34
S 2.33 -0.87 1.57
H 1.81 1.29 -0.40
C 0.84 -0.14 0.91
H 0.55 0.63 1.63
C -1.40 -0.56 0.38
H -1.75 0.19 1.10
N -0.16 1.05 -1.06
H 2.58 -1.64 0.51
C 1.07 0.50 -0.45
Cl -0.64 2.47 -0.16
H -2.12 -1.38 0.35
H -0.95 -0.72 -1.71
O -0.17 -1.13 0.82
C -1.24 0.06 -1.00
H 1.42 -0.27 -1.15

Structure: S[C@H]1CN(Cl)CCO1